Geometry, calculated (gas phase, Å, at the energy minimum)

12
C3H3N3O2S
C 0.288 0.219 0.224
S 1.538 -0.934 -0.156
N 0.492 1.323 0.988
N -1.611 1.282 0.354
O 1.389 -3.075 -1.562
H -0.967 -1.204 -1.050
N -0.961 0.179 -0.163
C 0.689 -2.181 -1.195
O -0.580 -2.029 -1.465
H 1.351 1.610 1.422
H -0.904 2.862 1.569
C -0.725 1.947 1.035

Structure: O=C(O)Sc1nnc[nH]1